## Computed enthalpies of isomers (gas phase, 298.15 K)

### C8H14O3 (±0.2 kcal/mol)

isomer                        enthalpy above the lowest of these (kcal/mol)
CC(=O)O[C@@H]1CCC[C@@H](O)C1  0.0
CC(=O)O[C@@H]1CCC[C@H](O)C1   0.1

### C10H15N3 (±0.6 kcal/mol)

isomer                             enthalpy above the lowest of these (kcal/mol)
c1n[nH]c2c1[C@@H]1CCNCC[C@H]1C2    24.5
CN(C)[C@@H]1N[C@H]1c1ccc(N)cc1     31.3
C[C@@H](CN)[C@@H]1CCc2nccnc21      4.4
c1nc2c([nH]1)CC[C@@H]1NCC[C@H]1C2  0.0
CN(c1cccnn1)C1CCCC1                32.7

### C13H14FNO4S (±0.3 kcal/mol)

isomer                                             enthalpy above the lowest of these (kcal/mol)
CO[C@@]1(C=O)Oc2cc(C(C)=O)ccc2[C@]1(F)[C@@H](N)S   2.1
CO[C@@]1(C=O)Oc2cc(C(C)=O)ccc2[C@@]1(F)[C@H](N)S   0.0
CO[C@@]1(C=O)Oc2cc(C(C)=O)ccc2[C@]1(F)[C@H](N)S    1.0
CO[C@@]1(C=O)Oc2cc(C(C)=O)ccc2[C@@]1(F)[C@@H](N)S  0.7

### C6H8N2S (±0.4 kcal/mol)

isomer                 enthalpy above the lowest of these (kcal/mol)
C=Cn1cncc1SC           14.5
c1nsc2c1CCNC2          3.0
N[C@@H]1CSc2c[nH]cc21  4.7
c1n[nH]c2c1CCSC2       4.4
NNc1cccc(S)c1          16.2
c1nc2c(s1)CCNC2        0.0

### C14H19F3N2O4 (±0.3 kcal/mol)

isomer                                                 enthalpy above the lowest of these (kcal/mol)
Oc1[nH]c(OC(F)(F)F)cc1O[C@@H]1CC[C@H]2OCCCC[C@H]2N1    3.0
Oc1[nH]c(OC(F)(F)F)cc1O[C@@H]1CC[C@H]2OCCCC[C@@H]2N1   0.0
Oc1[nH]c(OC(F)(F)F)cc1O[C@@H]1CC[C@@H]2OCCCC[C@H]2N1   1.7
Oc1[nH]c(OC(F)(F)F)cc1O[C@@H]1CC[C@@H]2OCCCC[C@@H]2N1  0.4

### C4H7FO2 (±0.17 kcal/mol)

isomer               enthalpy above the lowest of these (kcal/mol)
OCC[C@@H]1O[C@@H]1F  0.2
OCC[C@@H]1O[C@H]1F   0.0